Electron affinities of radicals, computed (isolated molecules, 298.15 K, from a machine-learned potential, ±0.5 kcal/mol)

{"radical": "[NH]C1CCN(O)CC1", "anion": "[NH-]C1CCN(O)CC1", "electron_affinity_kcal_per_mol": 22.9}
{"radical": "NC1CCN([O])CC1", "anion": "NC1CCN([O-])CC1", "electron_affinity_kcal_per_mol": 14.8}
{"radical": "[NH]C1CCN([N+](=O)[O-])CC1", "anion": "[NH-]C1CCN([N+](=O)[O-])CC1", "electron_affinity_kcal_per_mol": 34.5}
{"radical": "[NH]C1CCN(c2ccccc2)CC1", "anion": "[NH-]C1CCN(c2ccccc2)CC1", "electron_affinity_kcal_per_mol": 26.2}
{"radical": "[NH]C1CCNCC1", "anion": "[NH-]C1CCNCC1", "electron_affinity_kcal_per_mol": 20.8}
{"radical": "NC1CC[N]CC1", "anion": "NC1CC[N-]CC1", "electron_affinity_kcal_per_mol": 20.8}
{"radical": "[NH]CC1CCN(Br)CC1", "anion": "[NH-]CC1CCN(Br)CC1", "electron_affinity_kcal_per_mol": 23.5}
{"radical": "[NH]CC1CCN(C(=O)O)CC1", "anion": "[NH-]CC1CCN(C(=O)O)CC1", "electron_affinity_kcal_per_mol": 23.3}
{"radical": "NCC1CCN(C([O])=O)CC1", "anion": "NCC1CCN(C(=O)[O-])CC1", "electron_affinity_kcal_per_mol": 77.3}
{"radical": "[NH]CC1CCN(C(F)(F)F)CC1", "anion": "[NH-]CC1CCN(C(F)(F)F)CC1", "electron_affinity_kcal_per_mol": 23.9}
{"radical": "[NH]CC1CCN(C2CC2)CC1", "anion": "[NH-]CC1CCN(C2CC2)CC1", "electron_affinity_kcal_per_mol": 18.5}